## Conformers, calculated (isolated molecules, atoms numbered as in the SMILES, hydrogens last, ±0.1 kcal/mol)

### COC/C=C/[C@@H](O)CF

{"conformer": "1", "shape": "C1-O2-C3-C4 -71°; O2-C3-C4-C5 123°; C4-C5-C6-O7 132°; C5-C6-O7-H18 170°; C5-C6-C8-F9 -175°", "relative_energy_kcal_per_mol": 0.00}
{"conformer": "2", "shape": "C1-O2-C3-C4 -70°; O2-C3-C4-C5 123°; C4-C5-C6-O7 -6°; C5-C6-O7-H18 173°; C5-C6-C8-F9 179°", "relative_energy_kcal_per_mol": 0.01}
{"conformer": "3", "shape": "C1-O2-C3-C4 178°; O2-C3-C4-C5 -4°; C4-C5-C6-O7 124°; C5-C6-O7-H18 169°; C5-C6-C8-F9 -176°", "relative_energy_kcal_per_mol": 0.04}
{"conformer": "4", "shape": "C1-O2-C3-C4 -177°; O2-C3-C4-C5 -123°; C4-C5-C6-O7 -2°; C5-C6-O7-H18 175°; C5-C6-C8-F9 178°", "relative_energy_kcal_per_mol": 0.31}
{"conformer": "5", "shape": "C1-O2-C3-C4 180°; O2-C3-C4-C5 0°; C4-C5-C6-O7 6°; C5-C6-O7-H18 70°; C5-C6-C8-F9 -66°", "relative_energy_kcal_per_mol": 0.41}

### COC/C=C\[C@@H](O)CF

{"conformer": "1", "shape": "C1-O2-C3-C4 69°; O2-C3-C4-C5 39°; C4-C5-C6-O7 27°; C5-C6-O7-H18 -64°; C5-C6-C8-F9 61°; hydrogen bond O7-H···O2 1.81 Å", "relative_energy_kcal_per_mol": 0.00}
{"conformer": "2", "shape": "C1-O2-C3-C4 -178°; O2-C3-C4-C5 30°; C4-C5-C6-O7 149°; C5-C6-O7-H18 171°; C5-C6-C8-F9 -175°", "relative_energy_kcal_per_mol": 0.11}
{"conformer": "3", "shape": "C1-O2-C3-C4 -68°; O2-C3-C4-C5 -51°; C4-C5-C6-O7 -14°; C5-C6-O7-H18 55°; C5-C6-C8-F9 55°; hydrogen bond O7-H···O2 1.82 Å", "relative_energy_kcal_per_mol": 0.15}
{"conformer": "4", "shape": "C1-O2-C3-C4 69°; O2-C3-C4-C5 60°; C4-C5-C6-O7 143°; C5-C6-O7-H18 170°; C5-C6-C8-F9 -174°", "relative_energy_kcal_per_mol": 0.29}
{"conformer": "5", "shape": "C1-O2-C3-C4 178°; O2-C3-C4-C5 -23°; C4-C5-C6-O7 76°; C5-C6-O7-H18 -64°; C5-C6-C8-F9 61°; hydrogen bond O7-H···O2 1.98 Å", "relative_energy_kcal_per_mol": 0.46}

### COCCC(=O)/C=C/c1ccc(C)cc1

{"conformer": "1", "shape": "C1-O2-C3-C4 -180°; O2-C3-C4-C5 180°; C3-C4-C5-O6 1°; C4-C5-C7-C8 -179°; C7-C8-C9-C10 1°", "relative_energy_kcal_per_mol": 0.00}
{"conformer": "2", "shape": "C1-O2-C3-C4 179°; O2-C3-C4-C5 -65°; C3-C4-C5-O6 -90°; C4-C5-C7-C8 175°; C7-C8-C9-C10 -180°", "relative_energy_kcal_per_mol": 0.49}
{"conformer": "3", "shape": "C1-O2-C3-C4 177°; O2-C3-C4-C5 -64°; C3-C4-C5-O6 -84°; C4-C5-C7-C8 176°; C7-C8-C9-C10 -5°", "relative_energy_kcal_per_mol": 0.50}
{"conformer": "4", "shape": "C1-O2-C3-C4 177°; O2-C3-C4-C5 -65°; C3-C4-C5-O6 -89°; C4-C5-C7-C8 174°; C7-C8-C9-C10 172°", "relative_energy_kcal_per_mol": 0.51}
{"conformer": "5", "shape": "C1-O2-C3-C4 179°; O2-C3-C4-C5 -67°; C3-C4-C5-O6 -95°; C4-C5-C7-C8 177°; C7-C8-C9-C10 173°", "relative_energy_kcal_per_mol": 0.53}

### CC[C@@]12CCC[C@@H]([N+](=O)[O-])[C@H]1CCCS2

{"conformer": "1", "shape": "C1-C2-C3-C4 50°; C6-C7-N8-O9 -164°; C2 on C3 axial; S15 on C3 equatorial; N8 on C7 axial; C12 on C11 equatorial; C2 on C3 axial; C4 on C3 equatorial; C7 on C11 equatorial", "relative_energy_kcal_per_mol": 0.00}
{"conformer": "2", "shape": "C1-C2-C3-C4 66°; C6-C7-N8-O9 45°", "relative_energy_kcal_per_mol": 5.16}
{"conformer": "3", "shape": "C1-C2-C3-C4 53°; C6-C7-N8-O9 -146°", "relative_energy_kcal_per_mol": 5.19}
{"conformer": "4", "shape": "C1-C2-C3-C4 -36°; C6-C7-N8-O9 167°; C2 on C3 axial; S15 on C3 equatorial; N8 on C7 axial; C12 on C11 equatorial; C2 on C3 axial; C4 on C3 equatorial; C7 on C11 equatorial", "relative_energy_kcal_per_mol": 6.33}
{"conformer": "5", "shape": "C1-C2-C3-C4 -179°; C6-C7-N8-O9 21°", "relative_energy_kcal_per_mol": 7.69}

### CC[C@@]12CCC[C@H]([N+](=O)[O-])[C@@H]1CCCS2

{"conformer": "1", "shape": "C1-C2-C3-C4 -169°; C6-C7-N8-O9 -14°; C2 on C3 axial; S15 on C3 equatorial; N8 on C7 equatorial; C12 on C11 axial; C2 on C3 equatorial; C4 on C3 axial; C7 on C11 equatorial", "relative_energy_kcal_per_mol": 0.00}
{"conformer": "2", "shape": "C1-C2-C3-C4 56°; C6-C7-N8-O9 168°; C2 on C3 axial; S15 on C3 equatorial; N8 on C7 equatorial; C12 on C11 axial; C2 on C3 equatorial; C4 on C3 axial; C7 on C11 equatorial", "relative_energy_kcal_per_mol": 0.49}
{"conformer": "3", "shape": "C1-C2-C3-C4 -179°; C6-C7-N8-O9 -12°", "relative_energy_kcal_per_mol": 3.65}
{"conformer": "4", "shape": "C1-C2-C3-C4 51°; C6-C7-N8-O9 170°", "relative_energy_kcal_per_mol": 3.67}
{"conformer": "5", "shape": "C1-C2-C3-C4 -72°; C6-C7-N8-O9 -33°; C2 on C3 equatorial; S15 on C3 axial; N8 on C7 axial; C12 on C11 equatorial; C2 on C3 axial; C4 on C3 equatorial; C7 on C11 axial", "relative_energy_kcal_per_mol": 5.78}

### CC[C@@]12CCC[C@H]([N+](=O)[O-])[C@H]1CCCS2

{"conformer": "1", "shape": "C1-C2-C3-C4 50°; C6-C7-N8-O9 -63°; C2 on C3 axial; S15 on C3 equatorial; N8 on C7 equatorial; C12 on C11 equatorial; C2 on C3 axial; C4 on C3 equatorial; C7 on C11 equatorial", "relative_energy_kcal_per_mol": 0.00}
{"conformer": "2", "shape": "C1-C2-C3-C4 156°; C6-C7-N8-O9 117°; C2 on C3 axial; S15 on C3 equatorial; N8 on C7 equatorial; C12 on C11 equatorial; C2 on C3 axial; C4 on C3 equatorial; C7 on C11 equatorial", "relative_energy_kcal_per_mol": 4.33}
{"conformer": "3", "shape": "C1-C2-C3-C4 66°; C6-C7-N8-O9 -59°", "relative_energy_kcal_per_mol": 6.04}